Acidities (computed, gas phase, 298.15 K, from a machine-learned potential, ±0.5 kcal/mol)

**CCc1c[nH]c(CO)n1**

| ion formed | atom | deprotonation enthalpy (kcal/mol) |
| --- | --- | --- |
| CCc1c[n-]c(CO)n1 | N | 342.7 |
| CCc1c[nH]c(C[O-])n1 | O | 360.9 |

**CCc1c[nH]c(N(C)C)n1**

| ion formed | atom | deprotonation enthalpy (kcal/mol) |
| --- | --- | --- |
| CCc1c[n-]c(N(C)C)n1 | N | 348.6 |

**CCc1c[nH]c(N)n1**

| ion formed | atom | deprotonation enthalpy (kcal/mol) |
| --- | --- | --- |
| CCc1c[n-]c(N)n1 | N | 350.3 |
| CCc1c[nH]c([NH-])n1 | N | 363.0 |

**CCc1c[nH]c(O)n1**

| ion formed | atom | deprotonation enthalpy (kcal/mol) |
| --- | --- | --- |
| CCc1c[nH]c([O-])n1 | O | 344.7 |
| CCc1c[n-]c(O)n1 | N | 348.4 |

**CCc1c[nH]c(OC(C)=O)n1**

| ion formed | atom | deprotonation enthalpy (kcal/mol) |
| --- | --- | --- |
| CCc1c[n-]c(OC(C)=O)n1 | N | 339.4 |
| [CH2-]C(=O)Oc1nc(CC)c[nH]1 | C | 353.5 |

**CCc1c[nH]c(S(C)(=O)=O)n1**

| ion formed | atom | deprotonation enthalpy (kcal/mol) |
| --- | --- | --- |
| CCc1c[n-]c(S(C)(=O)=O)n1 | N | 333.8 |
| [CH2-]S(=O)(=O)c1nc(CC)c[nH]1 | C | 359.7 |

**CCc1c[nH]c(SC)n1**

| ion formed | atom | deprotonation enthalpy (kcal/mol) |
| --- | --- | --- |
| CCc1c[n-]c(SC)n1 | N | 345.2 |

**CCc1c[nH]c([N+](=O)[O-])n1**

| ion formed | atom | deprotonation enthalpy (kcal/mol) |
| --- | --- | --- |
| CCc1c[n-]c([N+](=O)[O-])n1 | N | 329.8 |

**CCc1c[nH]cn1**

| ion formed | atom | deprotonation enthalpy (kcal/mol) |
| --- | --- | --- |
| CCc1c[n-]cn1 | N | 350.0 |

**CCc1nc(C(=O)OC)c[nH]1**

| ion formed | atom | deprotonation enthalpy (kcal/mol) |
| --- | --- | --- |
| CCc1nc(C(=O)OC)c[n-]1 | N | 338.4 |

**CCc1nc(C(C)(C)C)c[nH]1**

| ion formed | atom | deprotonation enthalpy (kcal/mol) |
| --- | --- | --- |
| CCc1nc(C(C)(C)C)c[n-]1 | N | 349.0 |

**CCc1nc(C(C)C)c[nH]1**

| ion formed | atom | deprotonation enthalpy (kcal/mol) |
| --- | --- | --- |
| CCc1nc(C(C)C)c[n-]1 | N | 349.5 |